# Bonds broken and formed, computed (gas phase, 298.15 K, bond dissociation enthalpies in kcal/mol, from a machine-learned potential, ±0.5 kcal/mol)

CC(=O)ONCOC(F)(F)F + S (hydrogen sulfide) → CC(=O)OS + NCOC(F)(F)F: ΔH -17.0 kcal/mol
  broken: O-N in CC(=O)ONCOC(F)(F)F 57.4, S-H in S (hydrogen sulfide) 90.9
  formed: O-S in CC(=O)OS 61.0, N-H in NCOC(F)(F)F 104.3